Isomers of C11H15N5O4, computed (gas phase, 298.15 K, machine-learned potential, ±1.3 kJ/mol)

isomer: relative enthalpy (kJ/mol)
NC(=O)c1ncc(C(=O)[C@@H]2CN[C@@H](N)C[C@H]2C(=O)O)[nH]1: 0.0
NC(=O)c1ncc(C(=O)[C@@H]2CN[C@H](N)C[C@@H]2C(=O)O)[nH]1: 0.9
NC(=O)c1ncc(C(=O)[C@@H]2CN[C@@H](N)C[C@@H]2C(=O)O)[nH]1: 5.6